Conformers, calculated (isolated molecules, atoms numbered as in the SMILES, hydrogens last, machine-learned potential, ±0.4 kJ/mol)

CCO[C@@H]1CC[C@@H]2CN[C@H](C(C)=O)[C@@]2(/C(Cl)=N/O)O1

conformer  shape                                                                                                                                                                                  relative energy (kJ/mol)
1          C1-C2-O3-C4 -178°; C2-O3-C4-C5 -155°; N9-C10-C11-C12 161°; C10-C14-C15-Cl16 76°; C15-N17-O18-H38 180°; O3 on C4 axial; C8 on C7 equatorial; C10 on C14 equatorial; C15 on C14 axial    0.0
2          C1-C2-O3-C4 -179°; C2-O3-C4-C5 -154°; N9-C10-C11-C12 161°; C10-C14-C15-Cl16 78°; C15-N17-O18-H38 -2°; O3 on C4 axial; C8 on C7 equatorial; C10 on C14 equatorial; C15 on C14 axial     2.9
3          C1-C2-O3-C4 -177°; C2-O3-C4-C5 -165°; N9-C10-C11-C12 165°; C10-C14-C15-Cl16 -114°; C15-N17-O18-H38 175°; O3 on C4 axial; C8 on C7 equatorial; C10 on C14 equatorial; C15 on C14 axial  9.3
4          C1-C2-O3-C4 176°; C2-O3-C4-C5 -174°; N9-C10-C11-C12 161°; C10-C14-C15-Cl16 93°; C15-N17-O18-H38 -178°                                                                                  13.2
5          C1-C2-O3-C4 -68°; C2-O3-C4-C5 -128°; N9-C10-C11-C12 161°; C10-C14-C15-Cl16 77°; C15-N17-O18-H38 -2°; O3 on C4 axial; C8 on C7 equatorial; C10 on C14 equatorial; C15 on C14 axial      16.4

CCO[C@@H]1CC[C@@H]2CNC[C@@H](S(=O)(=O)c3cn[nH]c3)[C@H]2[C@H](O)C1

conformer  shape                                                                                                                                                                                                                                relative energy (kJ/mol)
1          C1-C2-O3-C4 173°; C2-O3-C4-C5 -163°; C10-C11-S12-O13 45°; C11-S12-C15-C16 96°; C20-C21-O22-H46 79°; C6 on C7 equatorial; S12 on C11 axial; C21 on C20 equatorial; hydrogen bond N9-H···O13 2.26 Å; hydrogen bond O22-H···O14 1.89 Å  0.0
2          C1-C2-O3-C4 180°; C2-O3-C4-C5 -81°; C10-C11-S12-O13 177°; C11-S12-C15-C16 95°; C20-C21-O22-H46 79°; C6 on C7 equatorial; S12 on C11 axial; C21 on C20 equatorial; hydrogen bond N9-H···O14 2.27 Å; hydrogen bond O22-H···O13 1.90 Å  0.1
3          C1-C2-O3-C4 81°; C2-O3-C4-C5 -162°; C10-C11-S12-O13 -34°; C11-S12-C15-C16 100°; C20-C21-O22-H46 80°; C6 on C7 equatorial; S12 on C11 axial; C21 on C20 equatorial; hydrogen bond O22-H···O14 1.91 Å                                  3.7
4          C1-C2-O3-C4 84°; C2-O3-C4-C5 -149°; C10-C11-S12-O13 43°; C11-S12-C15-C16 -75°; C20-C21-O22-H46 80°; C6 on C7 equatorial; S12 on C11 axial; C21 on C20 equatorial; hydrogen bond N9-H···O13 2.26 Å; hydrogen bond O22-H···O14 1.92 Å  4.2

CCO[C@@H]1CC[C@@H]2CNC[C@H](S(=O)(=O)c3cn[nH]c3)[C@H]2[C@@H](O)C1

conformer  shape                                                                                                                                                                     relative energy (kJ/mol)
1          C1-C2-O3-C4 179°; C2-O3-C4-C5 -82°; C10-C11-S12-O13 -91°; C11-S12-C15-C16 106°; C20-C21-O22-H46 -151°; C6 on C7 equatorial; S12 on C11 equatorial; C21 on C20 equatorial  0.0
2          C1-C2-O3-C4 170°; C2-O3-C4-C5 -169°; C10-C11-S12-O13 179°; C11-S12-C15-C16 76°; C20-C21-O22-H46 -161°; hydrogen bond N9-H···O14 2.27 Å                                    1.5
3          C1-C2-O3-C4 -85°; C2-O3-C4-C5 -85°; C10-C11-S12-O13 180°; C11-S12-C15-C16 76°; C20-C21-O22-H46 -160°; hydrogen bond N9-H···O14 2.29 Å                                     4.0
4          C1-C2-O3-C4 -84°; C2-O3-C4-C5 -84°; C10-C11-S12-O13 -57°; C11-S12-C15-C16 -91°; C20-C21-O22-H46 -168°                                                                     6.7
5          C1-C2-O3-C4 84°; C2-O3-C4-C5 -153°; C10-C11-S12-O13 -179°; C11-S12-C15-C16 87°; C20-C21-O22-H46 -159°                                                                     6.8

CCO[C@@H]1CC[C@H]2CNC[C@@H](S(=O)(=O)c3cn[nH]c3)[C@@H]2[C@@H](O)C1

conformer  shape                                                                                                                                                                                                       relative energy (kJ/mol)
1          C1-C2-O3-C4 179°; C2-O3-C4-C5 -81°; C10-C11-S12-O13 49°; C11-S12-C15-C16 -77°; C20-C21-O22-H46 67°; C6 on C7 equatorial; S12 on C11 equatorial; C21 on C20 equatorial; hydrogen bond O22-H···O14 1.86 Å     0.0
2          C1-C2-O3-C4 72°; C2-O3-C4-C5 -109°; C10-C11-S12-O13 -46°; C11-S12-C15-C16 79°; C20-C21-O22-H46 -85°; C6 on C7 equatorial; S12 on C11 equatorial; C21 on C20 equatorial; hydrogen bond O22-H···O14 1.90 Å    1.1
3          C1-C2-O3-C4 -83°; C2-O3-C4-C5 -86°; C10-C11-S12-O13 -171°; C11-S12-C15-C16 -81°; C20-C21-O22-H46 -76°; C6 on C7 equatorial; S12 on C11 equatorial; C21 on C20 equatorial; hydrogen bond O22-H···O13 1.95 Å  3.4
4          C1-C2-O3-C4 -84°; C2-O3-C4-C5 -84°; C10-C11-S12-O13 23°; C11-S12-C15-C16 110°; C20-C21-O22-H46 71°; C6 on C7 equatorial; S12 on C11 equatorial; C21 on C20 equatorial; hydrogen bond O22-H···O14 1.87 Å     6.1
5          C1-C2-O3-C4 83°; C2-O3-C4-C5 -149°; C10-C11-S12-O13 -172°; C11-S12-C15-C16 89°; C20-C21-O22-H46 -76°; C6 on C7 equatorial; S12 on C11 equatorial; C21 on C20 equatorial; hydrogen bond O22-H···O13 1.95 Å   7.6

CCO[C@@H]1CC[C@@H]2CSCC[C@@]2(C=O)C[C@H](S(N)(=O)=O)N1

conformer  shape                                                                                                                                                                                                 relative energy (kJ/mol)
1          C1-C2-O3-C4 179°; C2-O3-C4-C5 -165°; C11-C12-C13-O14 19°; C15-C16-S17-N18 -57°; C16-S17-N18-H43 130°; C6 on C7 equatorial; C13 on C12 axial; C15 on C12 equatorial                                    0.0
2          C1-C2-O3-C4 -178°; C2-O3-C4-C5 -83°; C11-C12-C13-O14 49°; C15-C16-S17-N18 -66°; C16-S17-N18-H43 55°; C6 on C7 equatorial; C13 on C12 axial; C15 on C12 equatorial; hydrogen bond N18-H···O14 2.17 Å   3.4
3          C1-C2-O3-C4 82°; C2-O3-C4-C5 -163°; C11-C12-C13-O14 21°; C15-C16-S17-N18 -57°; C16-S17-N18-H43 130°; C6 on C7 equatorial; C13 on C12 axial; C15 on C12 equatorial                                     5.2
4          C1-C2-O3-C4 -83°; C2-O3-C4-C5 -94°; C11-C12-C13-O14 53°; C15-C16-S17-N18 -96°; C16-S17-N18-H43 -150°; C6 on C7 equatorial; C13 on C12 axial; C15 on C12 equatorial; hydrogen bond N18-H···O14 2.07 Å  12.6
5          C1-C2-O3-C4 -178°; C2-O3-C4-C5 -82°; C11-C12-C13-O14 -94°; C15-C16-S17-N18 66°; C16-S17-N18-H43 108°; C6 on C7 equatorial; C13 on C12 axial; C15 on C12 equatorial                                    15.2

CCO[C@@H]1CC[C@@H]2CSCC[C@]2(C=O)C[C@H](S(N)(=O)=O)N1

conformer  shape                                                                                                                                                                                              relative energy (kJ/mol)
1          C1-C2-O3-C4 -177°; C2-O3-C4-C5 -157°; C11-C12-C13-O14 140°; C15-C16-S17-N18 -53°; C16-S17-N18-H43 122°; C6 on C7 axial; C13 on C12 axial; C15 on C12 equatorial; hydrogen bond N21-H···O19 2.24 Å  0.0
2          C1-C2-O3-C4 -179°; C2-O3-C4-C5 -160°; C11-C12-C13-O14 -114°; C15-C16-S17-N18 51°; C16-S17-N18-H43 107°; C6 on C7 equatorial; C13 on C12 equatorial; C15 on C12 axial                               2.9
3          C1-C2-O3-C4 84°; C2-O3-C4-C5 -155°; C11-C12-C13-O14 144°; C15-C16-S17-N18 68°; C16-S17-N18-H43 -131°; C6 on C7 axial; C13 on C12 axial; C15 on C12 equatorial                                      5.8
4          C1-C2-O3-C4 166°; C2-O3-C4-C5 -169°; C11-C12-C13-O14 142°; C15-C16-S17-N18 68°; C16-S17-N18-H43 95°; C6 on C7 axial; C13 on C12 axial; C15 on C12 equatorial; hydrogen bond N21-H···O20 2.28 Å     12.1
5          C1-C2-O3-C4 178°; C2-O3-C4-C5 -82°; C11-C12-C13-O14 138°; C15-C16-S17-N18 -177°; C16-S17-N18-H43 121°; C6 on C7 axial; C13 on C12 axial; C15 on C12 equatorial                                     14.6